Molecules in contact, calculated (gas phase, best geometry found, against the relaxed molecules far apart, ±0.004 eV)

| pair | binding energy (eV) |
| --- | --- |
| CC(=O)CO with hydrogen chloride (Cl) | 0.124 |
| formaldehyde (C=O) with fluorobenzene (Fc1ccccc1) | 0.135 |
| CC#CC#N with thiophene (c1ccsc1) | 0.167 |
| C=C(C)[P@@H]CN with acetaldehyde (CC=O) | 0.245 |
| C/C(C#N)=C/F with pyrrole (c1cc[nH]c1) | 0.284 |
| NCC(=O)F with phenol (Oc1ccccc1) | 0.366 |
| O=C(O)OCBr with phenol (Oc1ccccc1) | 0.371 |
| cyanide ([C-]#N) with c1cnc[nH]1 | 1.123 |